Bond lengths and angles of O=C(O)[C@@H](CC1CC1)C1CC1, calculated (isolated molecules, atoms numbered as in the SMILES, hydrogens last):

bond     length (Å)
O1=C2    1.204
C2-O3    1.349
C2-C4    1.510
C4-C5    1.528
C5-C6    1.505
C6-C7    1.505
C7-C8    1.505
C4-C9    1.511
C9-C10   1.500
C10-C11  1.506
C8-C6    1.501
C11-C9   1.501

angle      value (degrees)
O1-C2-O3   122.4
O1-C2-C4   124.9
O3-C2-C4   112.7
C2-C4-C5   110.5
C2-C4-C9   108.0
C5-C4-C9   111.7
C4-C5-C6   113.1
C5-C6-C7   119.7
C5-C6-C8   119.5
C7-C6-C8   60.1
C6-C7-C8   59.8
C7-C8-C6   60.1
C4-C9-C10  118.9
C4-C9-C11  119.6